Bridge cut from potassium bromide, K26Br26, computed

Root-mean-square spreads of the atoms along three axes (Å): as cut 8.3 × 4.2 × 1.5, relaxed 5.4 × 3.7 × 1.8

Energy released: 9.8 eV, ±2%

As cut (Å):
K (-12.79, 0.01, 0.01); Br (-12.84, 0.03, 3.18); K (-12.74, -0.01, 6.39); Br (-9.61, -0.02, -0.01); K (-9.60, 0.02, 3.24); Br (-9.59, 0.00, 6.42); K (-9.57, -0.02, 9.60); K (-9.58, 3.17, 0.04); Br (-9.59, 3.21, 3.21); K (-9.61, 3.21, 6.40); Br (-9.61, 3.17, 9.60); Br (-6.40, -0.00, 9.59); K (-6.42, -0.00, 12.78); K (-6.40, 3.21, 9.60); K (-3.19, 0.00, 9.61); Br (-3.17, -0.01, 12.81); Br (-3.22, 3.15, 9.60); K (-0.02, 0.02, -0.00); Br (0.00, -0.02, 3.19); K (-0.03, -0.02, 6.39); Br (0.00, 0.01, 9.60); K (0.01, 0.03, 12.79); Br (-0.00, 3.20, 0.02); K (-0.03, 3.22, 3.21); Br (-0.00, 3.24, 6.44); K (0.00, 3.20, 9.58); Br (3.17, 0.02, 0.00); K (3.19, 0.01, 3.17); Br (3.20, -0.01, 6.40); K (3.22, -0.02, 9.58); Br (3.23, -0.03, 12.80); Br (3.19, 3.20, 9.60); Br (6.39, 0.01, 9.63); K (6.44, -0.01, 12.83); K (6.44, 3.20, 9.60); Br (9.61, -0.02, -0.01); K (9.62, 0.02, 3.20); Br (9.60, 0.01, 6.39); K (9.59, 0.01, 9.60); Br (9.61, -0.00, 12.83); K (9.58, 3.20, 0.06); Br (9.61, 3.20, 3.22); K (9.57, 3.20, 6.38); Br (9.64, 3.22, 9.62); K (12.79, -0.00, 0.02); Br (12.77, 0.06, 3.20); K (12.82, -0.01, 6.42); Br (12.81, 0.01, 9.57); Br (12.78, 3.18, 0.02); K (12.82, 3.19, 3.16); Br (12.81, 3.22, 6.38); K (12.79, 3.18, 9.58)

Relaxed (Å):
K (0.52, -1.10, 0.85); Br (-1.63, -1.83, 3.15); K (-3.45, -1.83, 5.63); Br (-1.85, 1.02, 0.01); K (-3.28, 0.99, 2.85); Br (-5.88, -0.12, 4.68); K (-4.99, 2.10, 6.75); K (-3.62, 3.50, -0.22); Br (-5.86, 3.10, 1.83); K (-7.91, 2.13, 3.93); Br (-7.09, 4.37, 5.98); Br (-5.06, 2.37, 9.84); K (-3.50, 3.13, 12.44); K (-5.25, 5.39, 8.84); K (-1.93, 2.92, 8.88); Br (-0.73, 2.08, 11.69); Br (-2.71, 5.65, 10.80); K (0.49, 2.99, 0.92); Br (-2.03, 0.99, 6.08); K (-0.52, 3.87, 5.25); Br (1.00, 3.87, 8.09); K (2.10, 1.81, 10.36); Br (-2.03, 4.41, 2.38); K (-4.75, 5.23, 3.92); Br (-3.18, 4.87, 6.58); K (0.50, 5.10, 11.15); Br (2.42, 1.02, -0.41); K (0.69, -0.60, 4.95); Br (1.71, 2.20, 3.74); K (3.36, 2.26, 6.53); Br (2.34, -0.73, 7.61); Br (3.28, 4.08, 12.20); Br (4.98, 1.80, 9.14); K (4.37, -1.25, 10.00); K (6.09, 2.47, 11.98); Br (3.00, -1.92, 3.02); K (4.90, -1.82, 5.77); Br (6.84, -2.03, 8.35); K (8.40, -1.40, 11.16); Br (5.75, -0.61, 12.68); K (4.34, 0.96, 2.06); Br (5.88, 1.13, 4.93); K (7.62, 1.10, 7.66); Br (9.05, 1.66, 10.49); K (5.74, -2.97, 1.74); Br (7.50, -3.12, 4.32); K (9.48, -2.86, 6.88); Br (10.97, -2.48, 9.64); Br (6.96, -0.34, 0.83); K (8.47, -0.15, 3.52); Br (10.28, 0.17, 6.11); K (11.52, 0.47, 8.98)

---

Cactus cut from silicon, H46Si32, heated, 1.5 ps at each temperature

| temperature (K) | bonds left from before heating | pieces | outcome |
| --- | --- | --- | --- |
| 300 | 100% | 1 | holds its shape |
| 700 | 100% | 1 | holds its shape |
| 1100 | 100% | 1 | holds its shape |
| 1600 | 100% | 1 | bends but holds |
| 2200 | 98% | 1 | bends but holds |

---

Dog cut from lithium fluoride, Li28F28, heated, 1.5 ps at each temperature

temperature (K)	bonds left from before heating	pieces	outcome
300	87%	1	bends but holds
700	81%	1	rearranges
1100	65%	1	loses its order
1600	45%	1	loses its order
2200	18%	1	loses its order